Conformers of CSC1(C(=O)O[C@@H]2CN[C@@H](C(C)=O)N2)CSCSC1, computed (gas phase, atoms numbered as in the SMILES, hydrogens last, from a machine-learned potential, ±0.004 eV)

conformer  shape                                                                                                                                                              relative energy (eV)
1          C1-S2-C3-C4 -73°; S2-C3-C4-O5 91°; C3-C4-O6-C7 169°; C4-O6-C7-C8 -75°; N9-C10-C11-C12 -58°; S2 on C3 axial; C4 on C3 equatorial; hydrogen bond N14-H···O13 2.16 Å  0.000
2          C1-S2-C3-C4 -55°; S2-C3-C4-O5 -103°; C3-C4-O6-C7 -176°; C4-O6-C7-C8 -164°; N9-C10-C11-C12 -58°                                                                     0.128
3          C1-S2-C3-C4 -69°; S2-C3-C4-O5 89°; C3-C4-O6-C7 173°; C4-O6-C7-C8 -79°; N9-C10-C11-C12 -178°; hydrogen bond N9-H···O13 2.16 Å                                       0.208
4          C1-S2-C3-C4 53°; S2-C3-C4-O5 -92°; C3-C4-O6-C7 -179°; C4-O6-C7-C8 -71°; N9-C10-C11-C12 -81°                                                                        0.213
5          C1-S2-C3-C4 -41°; S2-C3-C4-O5 117°; C3-C4-O6-C7 179°; C4-O6-C7-C8 -72°; N9-C10-C11-C12 178°; hydrogen bond N9-H···O13 2.15 Å                                       0.232